Calculated positions (Å), displacements from the relaxed shape (Å), forces (eV/Å, ±0.009) and work on the way back, half of force times distance (eV), distorted molecules. Atoms in the order of the SMILES, hydrogens last

## C=C(C)/C=C(/O)CC#CC

atom x y z dx dy dz Fx Fy Fz work
C1 2.384 -1.213 -1.041 -0.012 -0.010 0.009 0.600 -0.822 -1.388 0.006
C2 2.301 -0.755 0.189 0.012 -0.009 -0.016 0.127 -0.213 1.593 0.011
C3 2.917 -1.486 1.356 -0.008 -0.015 0.000 0.295 0.048 -0.047 0.002
C4 1.613 0.459 0.560 0.032 -0.028 -0.004 0.151 1.549 0.780 0.021
C5 0.459 0.905 0.075 0.054 -0.004 -0.004 -2.007 0.575 -0.632 0.054
O6 -0.063 2.131 0.473 0.014 0.016 -0.019 0.731 -0.628 0.026 0.000
C7 -0.439 0.177 -0.943 0.012 0.002 -0.018 -0.460 0.529 1.576 0.016
C8 -1.892 0.387 -0.683 -0.015 0.009 -0.022 -0.190 0.063 0.468 0.003
C9 -3.053 0.612 -0.382 -0.017 0.003 0.031 2.370 -0.322 -0.808 0.033
C10 -4.433 0.875 -0.145 0.016 0.028 -0.017 -1.041 -0.995 1.292 0.033
H11 2.919 -2.142 -1.271 0.002 -0.014 -0.012 -0.309 0.385 0.141 0.004
H12 2.018 -0.640 -1.876 0.022 0.016 0.015 -0.103 0.014 -0.138 0.002
H13 3.622 -0.828 1.876 0.013 -0.017 -0.015 -0.123 0.007 -0.027 0.001
H14 2.165 -1.789 2.096 -0.004 0.005 0.024 0.152 -0.017 -0.269 0.004
H15 3.494 -2.341 1.004 0.012 0.002 -0.013 -0.184 -0.098 0.137 0.002
H16 2.055 1.133 1.324 0.025 0.024 -0.008 -0.138 -0.685 -0.485 0.008
H17 -1.015 2.127 0.310 0.008 -0.011 0.003 0.120 -0.148 -0.052 -0.001
H18 -0.230 0.560 -1.910 -0.003 0.021 0.021 0.300 0.232 -1.057 0.009
H19 -0.178 -0.860 -0.893 0.022 0.024 0.013 -0.016 -0.617 -0.218 0.009
H20 -4.920 1.233 -1.026 0.037 -0.015 -0.024 -0.303 0.507 -0.398 0.005
H21 -4.937 -0.084 0.125 0.003 -0.005 -0.036 0.255 0.723 -0.073 0.000
H22 -4.537 1.558 0.710 0.023 -0.001 0.022 -0.226 -0.085 -0.423 0.007

Sum of the work: 0.229 eV. Energy above the relaxed shape: 0.228 eV

## C[Si](C)(C)c1ccc(Cl)cc1

atom x y z dx dy dz Fx Fy Fz work
C1 -0.895 1.628 -1.766 -0.014 0.134 0.181 4.099 0.333 -7.770 0.710
Si2 0.216 1.216 -0.516 0.023 0.025 -0.065 2.394 -2.038 2.896 0.092
C3 2.094 1.368 -0.815 0.098 0.004 0.094 -3.702 1.064 -7.029 0.510
C4 -0.145 2.347 0.796 0.080 -0.065 -0.104 -3.579 0.520 3.847 0.360
C5 -0.116 -0.574 0.269 -0.007 -0.028 0.081 -3.630 6.450 -9.369 0.457
C6 -0.963 -1.397 -0.394 0.047 0.023 0.034 -4.683 -6.478 -3.245 0.240
C7 -1.211 -2.852 0.031 0.013 -0.143 -0.021 8.014 10.530 3.911 0.742
C8 -0.417 -3.167 1.189 0.106 -0.032 0.019 -12.157 -13.412 -9.549 0.520
Cl9 -0.698 -4.864 1.769 0.078 -0.126 -0.005 0.378 0.601 -0.141 0.023
C10 0.217 -2.406 1.769 -0.162 -0.108 -0.044 14.463 14.504 11.266 2.203
C11 0.457 -0.969 1.263 -0.119 0.047 -0.054 4.502 -6.551 9.470 0.678
H12 -1.828 1.344 -1.701 0.112 -0.050 0.008 -5.057 -0.817 0.969 0.259
H13 -0.761 2.582 -2.423 -0.040 0.078 -0.097 -0.313 -1.391 1.690 0.130
H14 -0.609 0.802 -2.679 0.039 0.004 0.075 -0.374 1.799 1.970 -0.070
H15 2.624 1.115 -0.009 -0.014 -0.074 0.036 2.369 -0.622 2.833 -0.057
H16 2.210 2.427 -1.321 0.001 0.060 -0.038 0.350 -1.895 1.476 0.085
H17 2.225 0.634 -1.743 -0.049 -0.013 -0.062 0.325 1.257 2.028 0.079
H18 0.375 2.210 1.732 -0.021 -0.037 -0.050 0.607 -0.150 0.201 0.009
H19 -0.083 3.357 0.571 -0.023 -0.081 0.006 0.867 2.067 -0.875 0.096
H20 -1.266 2.434 1.231 0.001 0.115 0.026 1.960 -0.986 -1.250 0.072
H21 -1.555 -1.179 -1.423 0.006 -0.079 -0.120 1.525 0.022 2.623 0.154
H22 -1.848 -3.344 -0.411 0.072 0.034 0.023 -6.085 -5.332 -4.243 0.358
H23 1.012 -2.610 2.688 0.097 0.041 0.005 -2.602 0.068 -2.300 0.131
H24 1.238 -0.453 1.767 -0.046 -0.080 -0.060 0.330 0.459 0.594 0.044

Sum of the work: 7.822 eV. Energy above the relaxed shape: 7.342 eV